# Conformers of NCCS(=O)(=O)[C@]1(B(O)O)CS[C@H]2CCCN[C@H]2C1, calculated (isolated molecules, atoms numbered as in the SMILES, hydrogens last, machine-learned potential, ±0.1 kcal/mol)

conformer: shape | ΔE (kcal/mol)
1: H20-N1-C2-C3 -172°; N1-C2-C3-S4 -177°; C2-C3-S4-O5 55°; C3-S4-C7-B8 69°; S4-C7-B8-O9 39°; S4 on C7 equatorial; B8 on C7 axial; C14 on C13 equatorial; N17 on C18 axial; S12 on C13 axial; C19 on C18 equatorial; hydrogen bond O9-H···O5 1.89 Å; hydrogen bond N17-H···O10 2.30 Å | 0.00
2: H20-N1-C2-C3 -173°; N1-C2-C3-S4 -82°; C2-C3-S4-O5 -76°; C3-S4-C7-B8 56°; S4-C7-B8-O9 -77°; S4 on C7 equatorial; B8 on C7 axial; C14 on C13 equatorial; N17 on C18 axial; S12 on C13 axial; C19 on C18 equatorial; hydrogen bond N1-H···O6 2.24 Å; hydrogen bond O10-H···N17 2.21 Å | 3.67
3: H20-N1-C2-C3 168°; N1-C2-C3-S4 -178°; C2-C3-S4-O5 -64°; C3-S4-C7-B8 66°; S4-C7-B8-O9 -157°; hydrogen bond O10-H···O5 1.90 Å | 4.12
4: H20-N1-C2-C3 -60°; N1-C2-C3-S4 180°; C2-C3-S4-O5 69°; C3-S4-C7-B8 -58°; S4-C7-B8-O9 -48°; hydrogen bond O9-H···O5 1.95 Å | 4.29
5: H20-N1-C2-C3 -58°; N1-C2-C3-S4 70°; C2-C3-S4-O5 -177°; C3-S4-C7-B8 150°; S4-C7-B8-O9 75°; S4 on C7 equatorial; B8 on C7 axial; C14 on C13 equatorial; N17 on C18 axial; S12 on C13 axial; C19 on C18 equatorial; hydrogen bond N1-H···O6 2.17 Å | 9.17